## Geometry and vibrations of CC(=O)C[C@@H](Br)CCCC#N, C8H12BrNO (calculated, gas phase, Å, at the energy minimum)

23
CC(=O)C[C@@H](Br)CCCC#N C8H12BrNO
C -0.7899 2.0872 0.8249
H 1.7647 -1.7411 -1.4223
C -1.5212 2.7355 1.9688
H -0.8449 3.3778 2.5327
N -0.2686 -4.3329 -0.0627
H 1.1995 2.1117 1.5378
H 0.7844 -0.6725 -2.4155
H -2.3605 3.3120 1.5935
C 0.4911 1.3581 1.1862
C 1.0733 0.5832 0.0220
H -1.1760 -2.1792 -2.1521
C 0.7521 -1.3701 -1.5770
C 0.2645 -0.6493 -0.3308
C -0.2274 -3.5502 -0.9127
H 0.1911 -3.0128 -2.8768
O -1.1867 2.1554 -0.3180
C -0.1621 -2.5341 -1.9647
H -1.8787 1.9656 2.6534
H 0.2593 -1.3323 0.5220
H 0.3064 0.6973 2.0366
H -0.7631 -0.3131 -0.4938
H 1.1842 1.2332 -0.8418
Br 2.9086 0.0705 0.4903

Frequencies (harmonic, cm-1): 24, 38, 60, 77, 102, 106, 144, 183, 204, 229, 272, 312, 370, 404, 466, 477, 551, 583, 667, 779, 815, 843, 874, 882, 963, 993, 1014, 1066, 1087, 1110, 1139, 1170, 1185, 1217, 1237, 1278, 1324, 1334, 1363, 1369, 1389, 1403, 1426, 1457, 1474, 1481, 1483, 1486, 1503, 1772, 2296, 3030, 3041, 3047, 3053, 3062, 3077, 3083, 3106, 3116, 3116, 3123, 3166
Zero-point energy: 5.114 eV
Entropy at 298.15 K (vibrations below 60 cm^-1 counted as 60): 490.0 J/(mol K)
Rotational constants (GHz): 0.730, 0.492, 0.337